Enthalpies of isomers of C8H11FO3 (calculated, isolated molecules, 298.15 K, ±0.9 kJ/mol)

isomer	relative enthalpy (kJ/mol)
C=C[C@H](CF)O/C=C\CC(=O)O	0
C=C[C@H](CF)O/C=C/CC(=O)O	5